Computed enthalpies of isomers of C5H13BrN2 (gas phase, 298.15 K, from a machine-learned potential, ±0.4 kcal/mol)

isomer              ΔH relative to the lowest isomer listed (kcal/mol)
CN(C)C[C@@H](Br)CN  1.2
CN(C)C[C@@H](N)CBr  0.0